Torsional profiles, calculated (gas phase, the rest relaxed at each angle, atoms numbered as in the SMILES, hydrogens last, from a machine-learned potential, ±0.004 eV)

NC(=O)C1=NNCC1

N1-C2-C4-N5 angle (degrees),energy (eV)
0,0.000
60,0.189
120,0.378
180,0.316
240,0.378
300,0.189

CC(=S)OCCl

C2-O4-C5-Cl6 angle (degrees),energy (eV)
0,0.440
60,0.041
120,0.111
180,0.138
240,0.111
300,0.041

CC(=O)c1ccc([C@@H]2CO2)s1

C6-C7-C8-C9 angle (degrees),energy (eV)
0,0.068
60,0.024
120,0.092
180,0.040
240,0.003
300,0.083